# Computed conformers (isolated molecules, atoms numbered as in the SMILES, hydrogens last, ±0.1 kcal/mol)

## Oc1nc(/N=C/[C@@H]2[C@@H]3CCC[C@@H](COc4ccc[nH]4)[C@H]23)ns1

| conformer | shape | relative energy (kcal/mol) |
| --- | --- | --- |
| 1 | H23-O1-C2-N3 -1°; N3-C4-N5-C6 148°; N5-C6-C7-C8 139°; C11-C12-C13-O14 -178°; C12-C13-O14-C15 83°; hydrogen bond N19-H···N5 2.12 Å | 0.00 |
| 2 | H23-O1-C2-N3 6°; N3-C4-N5-C6 31°; N5-C6-C7-C8 -143°; C11-C12-C13-O14 -167°; C12-C13-O14-C15 84° | 0.18 |
| 3 | H23-O1-C2-N3 0°; N3-C4-N5-C6 -148°; N5-C6-C7-C8 -143°; C11-C12-C13-O14 -60°; C12-C13-O14-C15 179° | 1.39 |
| 4 | H23-O1-C2-N3 0°; N3-C4-N5-C6 146°; N5-C6-C7-C8 20°; C11-C12-C13-O14 -63°; C12-C13-O14-C15 -180° | 2.66 |
| 5 | H23-O1-C2-N3 1°; N3-C4-N5-C6 141°; N5-C6-C7-C8 136°; C11-C12-C13-O14 -60°; C12-C13-O14-C15 -180° | 3.85 |

## Oc1nc(OC(F)(F)F)cnc1COc1cn[nH]c1

| conformer | shape | relative energy (kcal/mol) |
| --- | --- | --- |
| 1 | H20-O1-C2-N3 -167°; N3-C4-O5-C6 -3°; C4-O5-C6-F7 -178°; N11-C12-C13-O14 139°; C12-C13-O14-C15 -72° | 0.00 |
| 2 | H20-O1-C2-N3 0°; N3-C4-O5-C6 0°; C4-O5-C6-F7 61°; N11-C12-C13-O14 -112°; C12-C13-O14-C15 74° | 0.11 |
| 3 | H20-O1-C2-N3 0°; N3-C4-O5-C6 -4°; C4-O5-C6-F7 -179°; N11-C12-C13-O14 115°; C12-C13-O14-C15 -74° | 0.83 |
| 4 | H20-O1-C2-N3 -167°; N3-C4-O5-C6 1°; C4-O5-C6-F7 61°; N11-C12-C13-O14 144°; C12-C13-O14-C15 178° | 0.95 |
| 5 | H20-O1-C2-N3 0°; N3-C4-O5-C6 0°; C4-O5-C6-F7 180°; N11-C12-C13-O14 100°; C12-C13-O14-C15 179° | 1.36 |

## Oc1nc(OC(F)(F)F)co1

| conformer | shape | relative energy (kcal/mol) |
| --- | --- | --- |
| 1 | H12-O1-C2-N3 0°; N3-C4-O5-C6 180°; C4-O5-C6-F7 61° | 0.00 |
| 2 | H12-O1-C2-N3 0°; N3-C4-O5-C6 -59°; C4-O5-C6-F7 74° | 0.17 |
| 3 | H12-O1-C2-N3 180°; N3-C4-O5-C6 180°; C4-O5-C6-F7 60° | 2.09 |
| 4 | H12-O1-C2-N3 -179°; N3-C4-O5-C6 0°; C4-O5-C6-F7 180° | 2.80 |

## Oc1nc2c(o1)C[C@@H]1C[C@@H](C#Cc3conn3)C[C@@H]1[C@H](O)N2

| conformer | shape | relative energy (kcal/mol) |
| --- | --- | --- |
| 1 | H23-O1-C2-N3 1°; C19-C20-O21-H35 179° | 0.00 |
| 2 | H23-O1-C2-N3 -1°; C19-C20-O21-H35 -172° | 0.13 |
| 3 | H23-O1-C2-N3 1°; C19-C20-O21-H35 175° | 0.79 |
| 4 | H23-O1-C2-N3 1°; C19-C20-O21-H35 177° | 0.82 |
| 5 | H23-O1-C2-N3 0°; C19-C20-O21-H35 83° | 2.02 |

## Oc1nc2c(o1)C[C@@H]1C[C@H](C#Cc3conn3)C[C@@H]1[C@@H](O)N2

| conformer | shape | relative energy (kcal/mol) |
| --- | --- | --- |
| 1 | H23-O1-C2-N3 -1°; C19-C20-O21-H35 178° | 0.00 |
| 2 | H23-O1-C2-N3 0°; C19-C20-O21-H35 58° | 0.85 |
| 3 | H23-O1-C2-N3 1°; C19-C20-O21-H35 57° | 0.93 |
| 4 | H23-O1-C2-N3 -1°; C19-C20-O21-H35 -57° | 1.73 |
| 5 | H23-O1-C2-N3 0°; C19-C20-O21-H35 66° | 2.72 |

## Oc1nc2ccccc2c(CCc2cn[nH]c2)c1C(F)(F)F

| conformer | shape | relative energy (kcal/mol) |
| --- | --- | --- |
| 1 | H23-O1-C2-N3 0°; C9-C10-C11-C12 -96°; C10-C11-C12-C13 64°; C11-C12-C13-C14 88°; C10-C18-C19-F20 120° | 0.00 |
| 2 | H23-O1-C2-N3 0°; C9-C10-C11-C12 80°; C10-C11-C12-C13 179°; C11-C12-C13-C14 84°; C10-C18-C19-F20 50° | 0.62 |
| 3 | H23-O1-C2-N3 1°; C9-C10-C11-C12 87°; C10-C11-C12-C13 -66°; C11-C12-C13-C14 -86°; C10-C18-C19-F20 173° | 0.73 |
| 4 | H23-O1-C2-N3 1°; C9-C10-C11-C12 78°; C10-C11-C12-C13 65°; C11-C12-C13-C14 91°; C10-C18-C19-F20 120° | 0.86 |
| 5 | H23-O1-C2-N3 1°; C9-C10-C11-C12 86°; C10-C11-C12-C13 -177°; C11-C12-C13-C14 -72°; C10-C18-C19-F20 -111° | 0.88 |